**Acidities, calculated (isolated molecules, 298.15 K, ±0.6 kcal/mol)**

COP(=O)(OC)OCCOC(C)=O

| ion formed | atom | deprotonation enthalpy (kcal/mol) |
| --- | --- | --- |
| [CH2-]C(=O)OCCOP(=O)(OC)OC | C | 364.9 |

C=CC(NC=CCC)c1cccs1

| ion formed | atom | deprotonation enthalpy (kcal/mol) |
| --- | --- | --- |
| C=CC([N-]C=CCC)c1cccs1 | N | 362.9 |

CCCOc1cccc(CN)c1

| ion formed | atom | deprotonation enthalpy (kcal/mol) |
| --- | --- | --- |
| CCCOc1cccc(C[NH-])c1 | N | 389.0 |

CNC(=O)C(N)F

| ion formed | atom | deprotonation enthalpy (kcal/mol) |
| --- | --- | --- |
| C[N-]C(=O)C(N)F | N | 353.5 |
| CNC(=O)[C-](N)F | C | 380.4 |